# Computed geometry (isolated molecules, Å, at the energy minimum)

## O=C(O)C/C(=C/CCl)C1CC1, C8H11ClO2

22
C8H11ClO2
C 1.44 0.11 -0.85
H -0.82 -1.86 1.38
H -1.97 -1.91 -1.49
O -0.10 2.60 2.73
H 2.41 0.50 -0.55
O -0.89 2.60 0.64
C -1.16 -1.76 -0.80
C 0.60 0.83 1.34
H -0.28 -2.36 -0.98
H -2.52 -1.40 0.93
C -1.49 -1.45 0.63
H -1.67 0.38 -0.56
H 1.83 0.23 -2.94
H 0.31 0.17 2.16
H 0.36 -0.67 -2.53
C -0.22 2.09 1.49
C 1.37 -0.44 -2.23
C -0.95 -0.37 -0.26
H 1.65 1.10 1.51
Cl 2.31 -1.98 -2.36
C 0.42 0.17 0.01
H -0.63 3.41 2.74

Rotational constants (GHz): 1.619, 0.478, 0.412

## CC(C)(C)C1=CCC[C@H]1C(F)(F)F, C10H15F3

28
C10H15F3
C -0.85 1.07 1.91
C 1.26 -0.16 -0.50
H 1.01 -0.70 -2.59
H 1.55 1.93 0.07
H -2.70 -1.57 0.84
H -3.20 0.80 0.90
H 1.91 -0.11 1.59
H 2.75 1.30 -1.04
H -0.82 1.88 -0.01
H -0.69 -2.19 -0.91
C -0.23 -0.22 -0.21
C -2.51 0.49 0.12
H -2.81 0.97 -0.81
C 1.69 1.28 -0.79
H 2.65 -0.92 -1.96
H 3.13 -0.69 0.45
F -1.70 1.97 2.42
H 1.38 -2.07 -1.54
C 1.59 -1.01 -1.72
C 2.06 -0.70 0.69
C -2.46 -1.03 -0.08
H -3.16 -1.37 -0.85
H 1.77 -1.73 0.91
H 1.14 1.69 -1.63
F 0.39 1.50 2.22
C -1.03 -1.26 -0.47
C -1.05 0.91 0.42
F -1.04 -0.07 2.58

Rotational constants (GHz): 1.118, 0.693, 0.537

## c1ccc2c3c(nnc2c1)CCC3, C11H10N2

23
C11H10N2
C -0.86 -1.82 -0.42
C -1.04 -0.22 1.42
H -2.10 -3.54 -0.28
N 0.16 1.74 1.59
H 2.75 2.13 0.24
C 1.31 0.27 -1.57
H 0.76 -0.07 -2.45
C -2.02 -1.06 2.03
C 0.48 0.30 -0.32
C -1.79 -2.61 0.18
N -0.73 0.93 2.09
H 2.76 1.82 -2.17
H 2.15 -0.41 -1.43
C -0.46 -0.60 0.19
C 1.79 2.28 -0.25
H -2.44 -0.74 2.97
H 1.56 3.35 -0.19
C -2.38 -2.23 1.42
C 0.74 1.44 0.41
C 1.79 1.73 -1.69
H -0.41 -2.11 -1.36
H 1.07 2.29 -2.28
H -3.12 -2.87 1.87

Rotational constants (GHz): 1.818, 0.661, 0.491

## CN(C)[C@H]1CNCCc2ccccc21, C12H18N2

32
C12H18N2
C -0.92 2.87 -0.45
H -2.06 0.14 1.06
C -1.08 -1.74 -1.08
H -0.46 -4.55 0.71
H 1.82 -0.92 2.30
H 2.96 -0.48 0.03
H 3.24 0.67 1.32
H 0.06 3.28 -0.69
H 1.67 2.11 0.33
H -2.51 1.84 1.27
H 0.78 0.46 1.94
C 0.38 -2.61 1.09
H -2.85 1.02 -0.27
C -0.25 0.60 -0.88
N 2.09 1.38 -0.23
H -1.66 -1.40 -1.92
N -0.81 1.53 0.11
H -0.87 0.64 -1.80
C 1.17 1.03 -1.29
H -1.53 2.89 -1.37
H 0.96 -2.95 1.94
C -0.42 -3.52 0.39
C 2.48 0.29 0.65
H -1.38 3.53 0.28
C -0.29 -0.83 -0.39
C -1.15 -3.08 -0.70
C 0.46 -1.27 0.71
C 1.37 -0.35 1.49
H 1.10 1.88 -1.97
C -2.13 1.11 0.56
H 1.61 0.21 -1.87
H -1.78 -3.77 -1.25

Rotational constants (GHz): 1.044, 0.616, 0.481

## CO[C@H]1N[C@H]1c1ccc(C#N)cc1, C10H10N2O

23
C10H10N2O
H -2.30 2.75 0.02
C 1.43 -2.50 -0.07
C 0.24 -4.20 1.24
C -0.17 -0.50 1.03
C 0.43 -2.83 0.85
H 0.27 2.78 -1.69
C -0.01 2.04 -0.95
C -0.37 -1.83 1.40
H 2.40 -0.92 -1.13
O -1.23 1.45 -1.17
C 0.82 -0.17 0.12
C 1.05 1.24 -0.31
N 0.34 2.29 0.44
H -3.22 1.83 -1.19
H 2.06 -3.28 -0.48
C -2.30 2.37 -1.00
H -2.21 3.20 -1.70
H -0.78 0.28 1.45
C 1.62 -1.18 -0.43
H 2.06 1.45 -0.63
N 0.08 -5.30 1.55
H -1.14 -2.09 2.11
H 0.91 3.12 0.52

Rotational constants (GHz): 2.045, 0.399, 0.367